# Vibrations (calculated, gas phase, harmonic)

## C/C(=C/c1ccncc1)CF, C9H10FN

Frequencies (harmonic, cm-1): 48, 68, 99, 149, 186, 226, 284, 330, 368, 390, 451, 514, 607, 636, 677, 756, 816, 838, 885, 895, 900, 985, 989, 1006, 1008, 1029, 1067, 1083, 1094, 1110, 1204, 1241, 1248, 1270, 1291, 1358, 1375, 1420, 1425, 1443, 1487, 1499, 1527, 1530, 1595, 1644, 1714, 3032, 3066, 3095, 3132, 3136, 3144, 3173, 3175, 3194, 3202
Zero-point energy: 107.4 kcal/mol
Entropy at 298.15 K (vibrations below 60 cm^-1 counted as 60): 417.9 J/(mol K)
Rotational constants (GHz): 2.337, 0.655, 0.536

## CP(C)CC(=O)OCC1CCC1, C9H17O2P

Frequencies (harmonic, cm-1): 22, 43, 44, 70, 106, 135, 165, 194, 208, 220, 240, 257, 267, 314, 339, 419, 470, 583, 628, 680, 714, 727, 777, 782, 793, 803, 843, 902, 914, 920, 927, 940, 958, 974, 978, 989, 1041, 1088, 1143, 1144, 1191, 1208, 1214, 1239, 1260, 1261, 1274, 1282, 1299, 1304, 1322, 1336, 1368, 1430, 1457, 1462, 1468, 1480, 1480, 1484, 1491, 1511, 1520, 1773, 3028, 3034, 3046, 3055, 3056, 3065, 3070, 3078, 3097, 3114, 3118, 3124, 3124, 3130, 3130, 3136, 3143
Zero-point energy: 156.4 kcal/mol
Entropy at 298.15 K (vibrations below 60 cm^-1 counted as 60): 501.1 J/(mol K)
Rotational constants (GHz): 1.941, 0.331, 0.321

## C[Si](C)(C)C1CCNCC1, C8H19NSi

Frequencies (harmonic, cm-1): 30, 87, 113, 149, 159, 161, 180, 192, 200, 217, 251, 290, 327, 360, 427, 457, 528, 626, 675, 693, 698, 714, 761, 774, 809, 820, 855, 859, 861, 886, 923, 923, 995, 1047, 1068, 1105, 1108, 1176, 1183, 1220, 1224, 1286, 1286, 1294, 1301, 1314, 1326, 1357, 1373, 1384, 1427, 1459, 1460, 1462, 1470, 1472, 1475, 1477, 1487, 1487, 1502, 1511, 2926, 2928, 2966, 3024, 3025, 3025, 3025, 3027, 3073, 3075, 3076, 3078, 3105, 3107, 3108, 3109, 3110, 3111, 3539
Zero-point energy: 163.2 kcal/mol
Entropy at 298.15 K (vibrations below 60 cm^-1 counted as 60): 466.4 J/(mol K)
Rotational constants (GHz): 1.891, 0.683, 0.612

## CC(=O)C/C=C(/O)C1CC1, C8H12O2

Frequencies (harmonic, cm-1): 19, 60, 82, 101, 119, 184, 245, 285, 302, 356, 408, 439, 514, 567, 579, 622, 738, 796, 810, 837, 859, 878, 935, 959, 1004, 1048, 1060, 1100, 1109, 1124, 1137, 1171, 1205, 1218, 1233, 1256, 1273, 1308, 1372, 1394, 1448, 1473, 1477, 1478, 1490, 1518, 1750, 1768, 3033, 3046, 3116, 3138, 3143, 3144, 3156, 3164, 3172, 3234, 3251, 3836
Zero-point energy: 116.6 kcal/mol
Entropy at 298.15 K (vibrations below 60 cm^-1 counted as 60): 435.8 J/(mol K)
Rotational constants (GHz): 2.023, 0.873, 0.688

## COCCNC(=O)CN, C5H12N2O2

Frequencies (harmonic, cm-1): 15, 49, 99, 109, 129, 206, 212, 238, 275, 323, 398, 508, 544, 581, 637, 681, 809, 861, 914, 945, 986, 1061, 1092, 1132, 1140, 1177, 1181, 1190, 1232, 1262, 1272, 1327, 1328, 1397, 1404, 1427, 1474, 1482, 1486, 1500, 1511, 1525, 1569, 1666, 1743, 2985, 2997, 3028, 3045, 3052, 3071, 3100, 3133, 3140, 3523, 3605, 3610
Zero-point energy: 114.9 kcal/mol
Entropy at 298.15 K (vibrations below 60 cm^-1 counted as 60): 428.8 J/(mol K)
Rotational constants (GHz): 2.552, 0.829, 0.707